Calculated positions (Å) and forces (eV/Å, ±0.009), distorted molecules. Atoms in the order of the SMILES, hydrogens last

Cc1ccc(CO)cc1

Energy above the relaxed shape: 1.84 eV

19
positions, forces
C 1.60 2.13 1.58 -1.72 -3.15 2.95
C 0.79 1.14 0.73 -1.88 -0.55 4.89
C -0.32 0.38 1.37 3.88 3.64 -2.43
C -1.02 -0.42 0.56 -3.52 -2.86 3.60
C -0.67 -0.76 -0.68 2.41 1.46 -3.86
C -1.42 -1.75 -1.47 -3.09 0.55 -3.28
O -1.63 -2.98 -0.86 -4.19 1.22 -1.14
C 0.41 0.01 -1.31 -3.39 -4.46 -1.55
C 1.08 0.85 -0.55 4.79 3.91 -1.32
H 2.17 2.74 1.03 2.00 2.10 -2.06
H 0.93 2.74 2.21 0.30 -0.36 -0.41
H 2.29 1.56 2.32 -1.05 0.77 -1.17
H -0.62 0.65 2.33 -0.43 0.17 1.57
H -1.88 -0.96 1.13 1.31 0.75 -1.58
H -1.02 -1.88 -2.57 -0.45 0.40 2.18
H -2.54 -1.37 -1.62 2.20 -0.40 0.14
H -0.83 -3.23 -0.61 4.91 -2.11 1.81
H 0.66 -0.18 -2.37 -0.17 0.09 0.88
H 2.00 1.43 -1.00 -1.92 -1.15 0.77

CS/C=C\[C@H]1C[C@@H]1CN

Energy above the relaxed shape: 10.29 eV

22
positions, forces
C 1.00 2.90 2.76 -6.19 -7.10 5.88
S 0.08 1.89 1.42 -5.92 3.31 5.41
C 1.40 1.46 0.84 -0.71 -8.92 -11.97
C 1.33 0.46 -0.44 -1.70 3.81 3.32
C 0.07 0.10 -1.15 -1.40 4.30 7.41
C -0.21 -0.73 -2.27 1.87 11.82 -20.80
C -0.19 -1.32 -1.22 -1.45 -12.82 13.07
C -1.48 -2.01 -0.83 -6.21 -0.55 -0.80
N -1.82 -2.22 0.61 2.23 -6.59 -2.55
H 1.79 2.30 3.23 -0.84 0.25 0.16
H 1.31 3.53 2.20 4.63 8.13 -6.70
H 0.18 3.41 3.33 1.17 -0.96 0.27
H 2.32 1.57 1.01 7.46 1.53 2.26
H 2.16 0.17 -0.98 2.50 -0.39 -0.48
H -0.79 0.65 -0.53 1.20 -1.19 -2.08
H 0.77 -0.50 -3.04 -2.54 -1.67 1.76
H -1.12 -0.26 -2.89 1.51 -1.88 1.41
H 0.52 -2.12 -1.03 0.84 0.74 0.20
H -2.51 -1.43 -1.41 2.94 -0.69 2.03
H -1.87 -3.05 -1.34 2.35 2.12 0.95
H -0.95 -2.84 1.06 -2.74 0.58 -1.92
H -1.54 -1.57 1.18 1.00 6.17 3.18